**Proton affinities of O=CC1CC(=O)N(S)C1 (computed, gas phase, 298.15 K, machine-learned potential, ±0.02 eV)**

{"ion_formed": "O=CC1CC(=[OH+])N(S)C1", "atom": "O", "proton_affinity_ev": 9.128}
{"ion_formed": "O=C1CC(C=[OH+])CN1S", "atom": "O", "proton_affinity_ev": 8.084}